# Interaction energies of C and Oc1ccccc1, C···C (computed, gas phase, molecules kept rigid in the shapes that they have in contact, zero with the same shapes far apart, from a machine-learned potential, ±0.1 kcal/mol)

distance (Å),interaction energy (kcal/mol)
3.13,-0.5
3.33,-1.4
3.53,-1.6
3.73,-1.5
3.93,-1.3
4.23,-1.0
4.53,-0.7
5.03,-0.4
5.53,-0.2
6.53,-0.1
7.53,0.0
9.53,0.0